A distorted molecule: computed positions (Å) and forces (eV/Å, ±0.009); atoms in the order of the SMILES, hydrogens last

C=C[C@@H](S/C=C\CN)C(F)F

Energy above the relaxed shape: 0.51 eV

{"atoms": ["C", "C", "C", "S", "C", "C", "C", "N", "C", "F", "F", "H", "H", "H", "H", "H", "H", "H", "H", "H", "H", "H"],
 "positions": [[1.99, 2.55, 0.38], [1.23, 2.18, -0.65], [1.17, 0.7, -1.14], [-0.54, 0.12, -0.85], [-0.61, 0.07, 0.93], [-1.37, -0.75, 1.65], [-2.31, -1.81, 1.04], [-2.17, -2.99, 1.79], [1.45, 0.51, -2.54], [2.82, 0.89, -2.71], [0.71, 1.32, -3.36], [2.55, 1.83, 0.93], [2.07, 3.6, 0.66], [0.66, 2.9, -1.19], [1.76, 0.09, -0.45], [0.01, 0.79, 1.4], [-1.38, -0.66, 2.71], [-3.3, -1.46, 1.06], [-2.06, -1.93, -0.03], [-1.29, -3.46, 1.7], [-2.85, -3.69, 1.51], [1.36, -0.51, -2.83]],
 "forces": [[-0.22, 0.94, -0.02], [0.84, -1.84, -0.49], [-1.58, 2.0, 3.4], [-0.65, -0.3, 0.14], [0.31, -0.21, -0.8], [-1.06, -0.57, -1.35], [2.46, 0.99, -0.56], [-1.07, -1.42, 0.97], [2.38, 1.04, -1.36], [-1.74, -0.55, -0.19], [0.44, -0.53, 0.6], [0.4, -0.3, 0.26], [-0.11, -0.57, 0.02], [-0.46, 0.4, -0.5], [0.33, 0.13, -0.74], [0.42, 0.56, 0.35], [0.02, -0.01, 0.56], [-1.36, 0.43, 0.27], [0.02, 0.2, 0.12], [0.8, 0.11, -0.2], [-0.18, 0.05, 0.08], [-0.02, -0.55, -0.58]]}